# Bond dissociation enthalpies, calculated (gas phase, 298.15 K, some bonds left out, ±0.02 eV)

## ON=C(S)C1CCCCc2nncc(Sc3nnon3)c21

{"bond": "C-H", "radicals_formed": "ON=C(S)C1CCCCc2nn[c]c(Sc3nnon3)c21 + [H]", "bond_dissociation_enthalpy_ev": 4.762}
{"bond": "C-H", "radicals_formed": "ON=C(S)C1C[CH]CCc2nncc(Sc3nnon3)c21 + [H]", "bond_dissociation_enthalpy_ev": 4.288}
{"bond": "C-H", "radicals_formed": "ON=C(S)C1CC[CH]Cc2nncc(Sc3nnon3)c21 + [H]", "bond_dissociation_enthalpy_ev": 4.282}
{"bond": "C-H", "radicals_formed": "ON=C(S)C1[CH]CCCc2nncc(Sc3nnon3)c21 + [H]", "bond_dissociation_enthalpy_ev": 4.261}
{"bond": "C-H", "radicals_formed": "ON=C(S)C1CCC[CH]c2nncc(Sc3nnon3)c21 + [H]", "bond_dissociation_enthalpy_ev": 3.918}
{"bond": "C-S", "radicals_formed": "ON=C(S)C1CCCCc2nncc([S])c21 + [c]1nnon1", "bond_dissociation_enthalpy_ev": 3.878}
{"bond": "O-H", "radicals_formed": "[O]N=C(S)C1CCCCc2nncc(Sc3nnon3)c21 + [H]", "bond_dissociation_enthalpy_ev": 3.806}
{"bond": "S-H", "radicals_formed": "ON=C([S])C1CCCCc2nncc(Sc3nnon3)c21 + [H]", "bond_dissociation_enthalpy_ev": 3.804}
{"bond": "C-C", "radicals_formed": "ON=[C]S + [CH]1CCCCc2nncc(Sc3nnon3)c21", "bond_dissociation_enthalpy_ev": 3.677}
{"bond": "C-S", "radicals_formed": "ON=[C]C1CCCCc2nncc(Sc3nnon3)c21 + [SH]", "bond_dissociation_enthalpy_ev": 3.664}
{"bond": "C-H", "radicals_formed": "ON=C(S)[C]1CCCCc2nncc(Sc3nnon3)c21 + [H]", "bond_dissociation_enthalpy_ev": 3.608}
{"bond": "N-O", "radicals_formed": "[OH] + [N]=C(S)C1CCCCc2nncc(Sc3nnon3)c21", "bond_dissociation_enthalpy_ev": 2.719}

## COC(=O)C(O)C(=O)OCCO

{"bond": "O-H", "radicals_formed": "COC(=O)C([O])C(=O)OCCO + [H]", "bond_dissociation_enthalpy_ev": 4.853}
{"bond": "O-H", "radicals_formed": "COC(=O)C(O)C(=O)OCC[O] + [H]", "bond_dissociation_enthalpy_ev": 4.717}
{"bond": "C-H", "radicals_formed": "[CH2]OC(=O)C(O)C(=O)OCCO + [H]", "bond_dissociation_enthalpy_ev": 4.442}
{"bond": "C-H", "radicals_formed": "COC(=O)C(O)C(=O)O[CH]CO + [H]", "bond_dissociation_enthalpy_ev": 4.408}
{"bond": "C-O", "radicals_formed": "COC(=O)C(O)[C]=O + [O]CCO", "bond_dissociation_enthalpy_ev": 4.397}
{"bond": "C-O", "radicals_formed": "C[O] + O=[C]C(O)C(=O)OCCO", "bond_dissociation_enthalpy_ev": 4.379}
{"bond": "C-O", "radicals_formed": "[CH2]COC(=O)C(O)C(=O)OC + [OH]", "bond_dissociation_enthalpy_ev": 4.237}
{"bond": "C-O", "radicals_formed": "COC(=O)C(O)C([O])=O + [CH2]CO", "bond_dissociation_enthalpy_ev": 4.062}
{"bond": "C-H", "radicals_formed": "COC(=O)C(O)C(=O)OC[CH]O + [H]", "bond_dissociation_enthalpy_ev": 4.058}
{"bond": "C-O", "radicals_formed": "[CH3] + [O]C(=O)C(O)C(=O)OCCO", "bond_dissociation_enthalpy_ev": 3.910}
{"bond": "C-C", "radicals_formed": "[CH2]OC(=O)C(O)C(=O)OC + [CH2]O", "bond_dissociation_enthalpy_ev": 3.894}
{"bond": "C-O", "radicals_formed": "COC(=O)[CH]C(=O)OCCO + [OH]", "bond_dissociation_enthalpy_ev": 3.886}
{"bond": "C-H", "radicals_formed": "COC(=O)[C](O)C(=O)OCCO + [H]", "bond_dissociation_enthalpy_ev": 3.594}
{"bond": "C-C", "radicals_formed": "COC(=O)[CH]O + O=[C]OCCO", "bond_dissociation_enthalpy_ev": 3.309}
{"bond": "C-C", "radicals_formed": "CO[C]=O + O=C([CH]O)OCCO", "bond_dissociation_enthalpy_ev": 3.300}

## N#CCNCC(F)(F)F

{"bond": "C-F", "radicals_formed": "N#CCNC[C](F)F + [F]", "bond_dissociation_enthalpy_ev": 5.537}
{"bond": "C-C", "radicals_formed": "[C]#N + [CH2]NCC(F)(F)F", "bond_dissociation_enthalpy_ev": 4.821}
{"bond": "N-H", "radicals_formed": "N#CC[N]CC(F)(F)F + [H]", "bond_dissociation_enthalpy_ev": 4.254}
{"bond": "C-H", "radicals_formed": "N#CCN[CH]C(F)(F)F + [H]", "bond_dissociation_enthalpy_ev": 4.066}
{"bond": "C-C", "radicals_formed": "[CH2]NCC#N + F[C](F)F", "bond_dissociation_enthalpy_ev": 4.023}
{"bond": "C-N", "radicals_formed": "N#CC[NH] + [CH2]C(F)(F)F", "bond_dissociation_enthalpy_ev": 3.728}
{"bond": "C-H", "radicals_formed": "N#C[CH]NCC(F)(F)F + [H]", "bond_dissociation_enthalpy_ev": 3.642}
{"bond": "C-N", "radicals_formed": "[CH2]C#N + [NH]CC(F)(F)F", "bond_dissociation_enthalpy_ev": 3.250}

## COCC(=O)C(=O)S(C)(=O)=O

{"bond": "C-H", "radicals_formed": "[CH2]S(=O)(=O)C(=O)C(=O)COC + [H]", "bond_dissociation_enthalpy_ev": 4.551}
{"bond": "C-H", "radicals_formed": "[CH2]OCC(=O)C(=O)S(C)(=O)=O + [H]", "bond_dissociation_enthalpy_ev": 4.287}
{"bond": "C-O", "radicals_formed": "[CH3] + CS(=O)(=O)C(=O)C(=O)C[O]", "bond_dissociation_enthalpy_ev": 3.736}
{"bond": "C-H", "radicals_formed": "CO[CH]C(=O)C(=O)S(C)(=O)=O + [H]", "bond_dissociation_enthalpy_ev": 3.582}
{"bond": "C-O", "radicals_formed": "C[O] + [CH2]C(=O)C(=O)S(C)(=O)=O", "bond_dissociation_enthalpy_ev": 3.338}
{"bond": "C-C", "radicals_formed": "[CH2]OC + CS(=O)(=O)C(=O)[C]=O", "bond_dissociation_enthalpy_ev": 3.201}
{"bond": "C-S", "radicals_formed": "COCC(=O)[C]=O + C[S](=O)=O", "bond_dissociation_enthalpy_ev": 2.248}